# Calculated enthalpies of homolysis (isolated molecules, 298.15 K, machine-learned potential, ±2 kJ/mol)

## CSCNC(=O)CC=O

bond: radicals formed | enthalpy of homolysis (kJ/mol)
C-S: C[S] + [CH2]NC(=O)CC=O | 279
C-S: [CH3] + O=CCC(=O)NC[S] | 313
C-C: [CH2]C(=O)NCSC + [CH]=O | 334
C-C: CSCN[C]=O + [CH2]C=O | 338
C-H: CSCNC(=O)[CH]C=O + [H] | 376
C-H: CSCNC(=O)C[C]=O + [H] | 377
C-H: CS[CH]NC(=O)CC=O + [H] | 381
C-N: [CH2]SC + [NH]C(=O)CC=O | 381
C-H: [CH2]SCNC(=O)CC=O + [H] | 394
C-N: CSC[NH] + O=[C]CC=O | 414
N-H: CSC[N]C(=O)CC=O + [H] | 452

## CSCNC(=O)CCc1ccccc1

C-S: C[S] + [CH2]NC(=O)CCc1ccccc1 | 288
C-S: [CH3] + O=C(CCc1ccccc1)NC[S] | 318
C-C: [CH2]C(=O)NCSC + [CH2]c1ccccc1 | 320
C-H: CSCNC(=O)C[CH]c1ccccc1 + [H] | 376
C-C: CSCN[C]=O + [CH2]Cc1ccccc1 | 380
C-N: [CH2]SC + [NH]C(=O)CCc1ccccc1 | 381
C-H: CS[CH]NC(=O)CCc1ccccc1 + [H] | 387
C-H: CSCNC(=O)[CH]Cc1ccccc1 + [H] | 399
C-H: [CH2]SCNC(=O)CCc1ccccc1 + [H] | 399
C-N: CSC[NH] + O=[C]CCc1ccccc1 | 414
C-C: [CH2]CC(=O)NCSC + [c]1ccccc1 | 441
N-H: CSC[N]C(=O)CCc1ccccc1 + [H] | 449
C-H: CSCNC(=O)CCc1[c]cccc1 + [H] | 469
C-H: CSCNC(=O)CCc1c[c]ccc1 + [H] | 471
C-H: CSCNC(=O)CCc1cc[c]cc1 + [H] | 472

## CSCNC(=O)CO

C-S: C[S] + [CH2]NC(=O)CO | 283
C-S: [CH3] + O=C(CO)NC[S] | 316
C-H: CSCNC(=O)[CH]O + [H] | 354
C-C: CSCN[C]=O + [CH2]O | 360
C-N: [CH2]SC + [NH]C(=O)CO | 377
C-O: [CH2]C(=O)NCSC + [OH] | 384
C-H: CS[CH]NC(=O)CO + [H] | 385
C-H: [CH2]SCNC(=O)CO + [H] | 396
C-N: CSC[NH] + O=[C]CO | 414
O-H: CSCNC(=O)C[O] + [H] | 442
N-H: CSC[N]C(=O)CO + [H] | 449

## CSCNC(=O)COS(=O)(=O)O

C-S: C[S] + [CH2]NC(=O)COS(=O)(=O)O | 289
C-S: [CH3] + O=C(COS(=O)(=O)O)NC[S] | 321
O-S: CSCNC(=O)C[O] + O=[S](=O)O | 365
C-O: [CH2]C(=O)NCSC + [O]S(=O)(=O)O | 377
C-H: CS[CH]NC(=O)COS(=O)(=O)O + [H] | 388
C-H: CSCNC(=O)[CH]OS(=O)(=O)O + [H] | 389
C-C: CSCN[C]=O + [CH2]OS(=O)(=O)O | 391
C-N: [CH2]SC + [NH]C(=O)COS(=O)(=O)O | 392
C-H: [CH2]SCNC(=O)COS(=O)(=O)O + [H] | 401
O-S: CSCNC(=O)CO[S](=O)=O + [OH] | 411
C-N: CSC[NH] + O=[C]COS(=O)(=O)O | 432
N-H: CSC[N]C(=O)COS(=O)(=O)O + [H] | 449
O-H: CSCNC(=O)COS([O])(=O)=O + [H] | 480